Calculated reaction enthalpies from bond strengths (isolated molecules, 298.15 K, bond dissociation enthalpies in kJ/mol, ±2 kJ/mol)

O=C1CC(Cl)C(=O)O1 + methane (C) → CC1C(=O)OC(=O)C1Cl + hydrogen ([H][H]): ΔH 41.4 kJ/mol
  broken: C-H in O=C1CC(Cl)C(=O)O1 400.3, C-H in methane (C) 438.0
  formed: C-C in CC1C(=O)OC(=O)C1Cl 361.5, H-H in hydrogen ([H][H]) 435.4